**Proton affinities (calculated, isolated molecules, 298.15 K, from a machine-learned potential, ±0.5 kcal/mol)**

C=C(C)COC(=N)Cc1ccc(F)cc1

ion formed: atom | proton affinity (kcal/mol)
C=C(C)COC(=[NH2+])Cc1ccc(F)cc1: N | 228.6
C=C(C)C[OH+]C(=N)Cc1ccc(F)cc1: O | 188.8

C=CCC(=N)OCC#N

C=CCC(=[NH2+])OCC#N: N | 215.5
C=CCC(=N)[OH+]CC#N: O | 175.8

C=CCC(=N)OCP(C)C

C=CCC(=N)OC[PH+](C)C: P | 231.5
C=CCC(=[NH2+])OCP(C)C: N | 230.3
C=CCC(=N)[OH+]CP(C)C: O | 188.0